Computed enthalpies of isomers (isolated molecules, 298.15 K)

C9H7NO (±0.2 kcal/mol):

isomer	relative enthalpy (kcal/mol)
O=C=C/C=C/c1ccncc1	0.0
O=C=C/C=C\c1ccncc1	3.0

C7H8O5 (±0.2 kcal/mol):

isomer	relative enthalpy (kcal/mol)
COC(=O)/C=C\[C@H](C=O)C(=O)O	0.0
COC(=O)/C=C/[C@H](C=O)C(=O)O	2.4

C5H8N4O2S (±0.5 kcal/mol):

isomer	relative enthalpy (kcal/mol)
CS(=O)(=O)c1cnnc(CN)n1	0.0
NN[C@]1(Oc2nc[nH]c2S)CO1	13.0